Geometry, computed (isolated molecules, Å, at the energy minimum)

C1NC[C@@H]2C[C@@H]3OCN[C@H]3C[C@H]2N1, C9H17N3O:

30
C9H17N3O
C -0.97 0.09 3.65
C 0.65 -0.78 -3.12
H 0.68 1.21 -3.39
C -1.28 -0.87 0.11
C 1.00 1.00 0.75
H -2.08 -0.17 -0.16
O -0.04 0.99 3.01
H 1.39 -1.54 -2.85
C -0.10 -0.67 -0.84
H -0.37 -0.60 4.25
N 1.32 0.50 -3.06
H -0.20 1.45 -0.98
H 2.14 1.82 -1.67
H 0.31 -0.96 -4.14
C -0.23 0.82 1.61
H 0.05 -1.28 1.74
H -1.00 -1.71 -2.34
H 1.78 0.30 1.06
H -2.53 -0.11 2.38
C -0.77 -0.59 1.51
C 0.56 0.71 -0.69
H 1.40 2.01 0.83
C 1.71 0.82 -1.69
H 0.67 -1.42 -0.57
N -0.51 -0.82 -2.23
H -1.01 1.52 1.26
H 2.50 0.12 -1.40
H -1.65 0.65 4.29
N -1.70 -0.64 2.63
H -1.67 -1.88 0.03

Rotational constants (GHz): 2.057, 0.491, 0.413

C1NC[C@@H]2C[C@H]3OCN[C@@H]3C[C@@H]2N1, C9H17N3O:

30
C9H17N3O
N -0.59 2.94 -0.22
O -2.18 1.64 -1.38
N 1.76 -2.50 -0.34
H -1.72 3.61 -1.86
H -2.40 -0.49 0.27
C -1.15 0.79 -0.89
H 1.42 0.94 -0.01
H 3.21 -2.24 1.13
C -1.83 2.98 -0.98
C -0.39 -1.32 0.15
N 1.54 -1.16 1.74
H -0.77 -2.22 0.66
H 1.10 1.49 1.64
H -1.99 -1.16 -1.31
H -1.36 1.53 1.09
H -0.36 0.71 -1.65
H 0.11 -2.46 -1.61
H 1.27 -1.93 2.33
H 2.84 -0.82 0.16
C 0.61 -1.80 -0.91
C -0.60 1.57 0.29
C 2.40 -1.67 0.67
H 1.00 -0.96 -1.48
C 0.67 0.95 0.79
H 1.45 -3.36 0.09
C -1.59 -0.59 -0.47
H -0.34 -0.39 2.09
H -2.64 3.35 -0.36
C 0.34 -0.49 1.24
H 0.20 3.03 -0.86

Rotational constants (GHz): 1.818, 0.537, 0.472

C[C@@]12CCCN[C@@]1(COc1ccoc1)C[C@@H]2OC(F)(F)F, C14H18F3NO3:

39
C14H18F3NO3
C -0.64 0.57 -0.39
H 0.83 -1.06 -0.45
N -1.95 0.84 0.16
C -1.73 -4.08 -0.81
O 0.05 -4.98 0.21
C -0.15 -0.84 -0.03
F 4.25 0.05 -0.92
H -0.81 1.54 -2.39
H -1.77 -0.32 1.95
H 1.11 -3.25 0.68
H -0.05 -0.07 -2.47
H 1.45 2.37 -1.79
H -0.48 1.10 3.26
H -0.61 3.27 -1.17
H -2.61 0.13 -0.15
H -0.11 -1.02 1.04
C 1.10 1.47 -1.29
C 3.38 1.04 -1.06
F 3.44 1.81 0.04
C -0.64 1.50 2.26
C 0.32 1.70 0.03
C 0.21 -3.62 0.22
H 0.47 3.83 0.10
C -1.12 -5.23 -0.42
C 0.71 1.50 1.48
H -1.39 -6.26 -0.51
H -2.75 1.13 2.07
C -0.85 -3.03 -0.39
C -1.83 0.73 1.64
H -1.17 3.25 0.48
C -0.20 0.82 -1.86
H -2.67 -3.98 -1.32
O 2.17 0.51 -1.26
H 1.25 0.56 1.62
C -0.30 3.09 -0.15
H -0.93 2.54 2.40
H 1.35 2.30 1.86
O -1.12 -1.72 -0.60
F 3.79 1.81 -2.08

Rotational constants (GHz): 0.412, 0.214, 0.165

C[C@@]12CCCN[C@@]1(COc1ccoc1)C[C@H]2OC(F)(F)F, C14H18F3NO3:

39
C14H18F3NO3
C 0.48 2.09 0.36
H -1.52 1.28 -1.86
C -0.46 1.46 -2.04
H -0.38 1.87 -3.05
H 1.00 -0.42 1.92
H 3.23 0.37 -0.84
H -3.11 -3.65 -1.63
H -0.38 1.88 0.99
C -0.92 -0.45 0.03
O -4.65 -2.09 0.81
N 0.32 0.20 -2.01
H -0.78 3.29 -0.96
F 2.55 -0.24 3.76
H 1.04 2.89 0.84
F 4.52 0.22 3.02
H -0.84 -0.71 1.08
C 0.03 2.56 -1.05
C 0.45 -0.20 -0.62
O -1.47 -1.55 -0.68
H 0.86 3.09 -1.51
H -5.45 -3.70 -0.21
H 2.28 -1.44 -0.68
C -2.70 -1.92 -0.26
C -3.43 -3.01 -0.83
C -4.60 -3.06 -0.14
H 2.35 1.67 -1.61
H -0.20 -0.50 -2.53
C 1.31 0.85 0.12
O 3.02 -0.37 1.59
C 1.40 -1.29 -0.07
F 2.88 1.57 2.66
C 3.23 0.28 2.73
C 1.68 -0.30 1.09
H 0.95 -2.25 0.19
C 2.58 1.22 -0.65
H -3.36 -0.59 1.43
C -3.48 -1.39 0.73
H 3.15 1.93 -0.05
H -1.59 0.40 -0.06

Rotational constants (GHz): 0.510, 0.168, 0.144